Calculated conformers (gas phase, atoms numbered as in the SMILES, hydrogens last, ±0.1 kcal/mol)

Cc1ccc(/C=C/C=C\CCO)cc1

conformer,shape,relative energy (kcal/mol)
1,C4-C5-C6-C7 -7°; C6-C7-C8-C9 180°; C8-C9-C10-C11 94°; C9-C10-C11-O12 -65°; C10-C11-O12-H28 56°,0.00
2,C4-C5-C6-C7 4°; C6-C7-C8-C9 -179°; C8-C9-C10-C11 84°; C9-C10-C11-O12 59°; C10-C11-O12-H28 -66°,1.60
3,C4-C5-C6-C7 0°; C6-C7-C8-C9 180°; C8-C9-C10-C11 106°; C9-C10-C11-O12 176°; C10-C11-O12-H28 180°,1.84
4,C4-C5-C6-C7 176°; C6-C7-C8-C9 180°; C8-C9-C10-C11 124°; C9-C10-C11-O12 62°; C10-C11-O12-H28 -176°,1.99

Cc1ccc(/C=C\C=C\CCO)cc1

conformer,shape,relative energy (kcal/mol)
1,C4-C5-C6-C7 142°; C6-C7-C8-C9 176°; C8-C9-C10-C11 108°; C9-C10-C11-O12 -63°; C10-C11-O12-H28 51°,0.00
2,C4-C5-C6-C7 42°; C6-C7-C8-C9 -176°; C8-C9-C10-C11 -17°; C9-C10-C11-O12 -64°; C10-C11-O12-H28 49°,1.29
3,C4-C5-C6-C7 -144°; C6-C7-C8-C9 -174°; C8-C9-C10-C11 15°; C9-C10-C11-O12 66°; C10-C11-O12-H28 -54°,1.33
4,C4-C5-C6-C7 -141°; C6-C7-C8-C9 -178°; C8-C9-C10-C11 117°; C9-C10-C11-O12 63°; C10-C11-O12-H28 -177°,1.40
5,C4-C5-C6-C7 -141°; C6-C7-C8-C9 -176°; C8-C9-C10-C11 112°; C9-C10-C11-O12 179°; C10-C11-O12-H28 -63°,1.64

Cc1ccc(/C=C/C=C\CCl)cc1

conformer,shape,relative energy (kcal/mol)
1,C4-C5-C6-C7 175°; C6-C7-C8-C9 178°; C8-C9-C10-Cl11 109°,0.00
2,C4-C5-C6-C7 11°; C6-C7-C8-C9 39°; C8-C9-C10-Cl11 -101°,2.05
3,C4-C5-C6-C7 14°; C6-C7-C8-C9 41°; C8-C9-C10-Cl11 133°,2.85

Cc1ccc(/C=C\C=C/CCl)cc1

conformer,shape,relative energy (kcal/mol)
1,C4-C5-C6-C7 -37°; C6-C7-C8-C9 169°; C8-C9-C10-Cl11 109°,0.00
2,C4-C5-C6-C7 -143°; C6-C7-C8-C9 -173°; C8-C9-C10-Cl11 110°,0.18
3,C4-C5-C6-C7 40°; C6-C7-C8-C9 -171°; C8-C9-C10-Cl11 114°,0.19
4,C4-C5-C6-C7 39°; C6-C7-C8-C9 50°; C8-C9-C10-Cl11 135°,1.62

Cc1ccc(/C=C/C=C/CN)cc1

conformer,shape,relative energy (kcal/mol)
1,C4-C5-C6-C7 -5°; C6-C7-C8-C9 180°; C8-C9-C10-N11 -124°; C9-C10-N11-H25 65°,0.00
2,C4-C5-C6-C7 -5°; C6-C7-C8-C9 -180°; C8-C9-C10-N11 117°; C9-C10-N11-H25 65°,0.10
3,C4-C5-C6-C7 177°; C6-C7-C8-C9 -180°; C8-C9-C10-N11 0°; C9-C10-N11-H25 59°,0.16
4,C4-C5-C6-C7 -5°; C6-C7-C8-C9 179°; C8-C9-C10-N11 7°; C9-C10-N11-H25 -177°,0.42
5,C4-C5-C6-C7 3°; C6-C7-C8-C9 -179°; C8-C9-C10-N11 120°; C9-C10-N11-H25 58°,1.69

Cc1ccc(/C=C/C=C\CN)cc1

conformer,shape,relative energy (kcal/mol)
1,C4-C5-C6-C7 4°; C6-C7-C8-C9 179°; C8-C9-C10-N11 128°; C9-C10-N11-H25 -65°,0.00
2,C4-C5-C6-C7 174°; C6-C7-C8-C9 179°; C8-C9-C10-N11 119°; C9-C10-N11-H25 -54°,0.01
3,C4-C5-C6-C7 8°; C6-C7-C8-C9 180°; C8-C9-C10-N11 122°; C9-C10-N11-H25 -66°,0.03
4,C4-C5-C6-C7 177°; C6-C7-C8-C9 -178°; C8-C9-C10-N11 -61°; C9-C10-N11-H25 -170°,1.07
5,C4-C5-C6-C7 -5°; C6-C7-C8-C9 -180°; C8-C9-C10-N11 -1°; C9-C10-N11-H25 -59°,2.96